Deprotonation enthalpies (calculated, gas phase, 298.15 K, ±0.02 eV)

**NNc1cnnnc1S**

| ion formed | atom | deprotonation enthalpy (eV) |
| --- | --- | --- |
| NNc1cnnnc1[S-] | S | 13.905 |
| N[N-]c1cnnnc1S | N | 14.518 |

**CSc1cncc(S)c1**

| ion formed | atom | deprotonation enthalpy (eV) |
| --- | --- | --- |
| CSc1cncc([S-])c1 | S | 14.371 |

**CC(Cl)CCCO**

| ion formed | atom | deprotonation enthalpy (eV) |
| --- | --- | --- |
| CC(Cl)CCC[O-] | O | 16.070 |

**CN(CN)C(=O)CCO**

| ion formed | atom | deprotonation enthalpy (eV) |
| --- | --- | --- |
| CN(CN)C(=O)[CH-]CO | C | 15.812 |
| CN(CN)C(=O)CC[O-] | O | 15.897 |
| CN(C[NH-])C(=O)CCO | N | 16.218 |

**C=CC(=O)CC(C)(C)C**

| ion formed | atom | deprotonation enthalpy (eV) |
| --- | --- | --- |
| C=CC(=O)[CH-]C(C)(C)C | C | 15.527 |

**CC(N)(O)C(N)=O**

| ion formed | atom | deprotonation enthalpy (eV) |
| --- | --- | --- |
| CC(N)(O)C([NH-])=O | N | 15.261 |
| CC(N)([O-])C(N)=O | O | 15.607 |
| CC([NH-])(O)C(N)=O | N | 16.355 |

**O=C1CCC(O)CC1O**

| ion formed | atom | deprotonation enthalpy (eV) |
| --- | --- | --- |
| O=C1CCC(O)CC1[O-] | O | 15.250 |
| O=C1CCC([O-])CC1O | O | 15.285 |
| O=C1[CH-]CC(O)CC1O | C | 15.480 |
| O=C1CCC(O)C[C-]1O | C | 15.583 |

**NC(=O)Cc1ncon1**

| ion formed | atom | deprotonation enthalpy (eV) |
| --- | --- | --- |
| NC(=O)[CH-]c1ncon1 | C | 15.107 |
| [NH-]C(=O)Cc1ncon1 | N | 15.387 |